Calculated positions (Å), relaxed molecules. Atoms in no particular order

| atom | x (Å) | y (Å) | z (Å) |
| --- | --- | --- | --- |
| C1 | -0.642 | 0.290 | 0.500 |
| C2 | 0.544 | -0.361 | -0.074 |
| H3 | -0.558 | -1.326 | -1.722 |
| H4 | -1.574 | -0.257 | 0.429 |
| H5 | 1.270 | -1.323 | -1.922 |
| Cl6 | 0.723 | 2.480 | 1.300 |
| H7 | -1.567 | 1.908 | 1.508 |
| H8 | 1.500 | 0.107 | 0.122 |
| O9 | 0.557 | -1.793 | 0.023 |
| C10 | 0.417 | -1.205 | -1.266 |
| C11 | -0.668 | 1.476 | 1.102 |

SMILES: Cl/C=C\[C@@H]1CO1

---

| atom | x (Å) | y (Å) | z (Å) |
| --- | --- | --- | --- |
| N1 | 0.775 | -0.726 | -3.699 |
| C2 | -0.817 | 0.916 | 1.558 |
| F3 | -0.354 | 2.986 | -0.362 |
| H4 | 2.101 | -2.085 | -2.022 |
| H5 | -2.303 | 0.706 | 3.074 |
| H6 | 1.569 | 0.528 | -2.254 |
| F7 | -0.568 | 4.365 | 1.274 |
| H8 | 0.727 | 0.876 | 0.060 |
| H9 | 0.078 | -1.452 | -3.794 |
| H10 | 0.467 | 0.048 | -4.272 |
| H11 | 1.501 | -2.711 | 0.161 |
| C12 | 1.399 | -1.455 | -1.489 |
| C13 | 0.869 | -0.310 | -2.298 |
| C14 | -1.628 | 0.184 | 2.412 |
| O15 | -0.985 | 2.295 | 1.664 |
| H16 | -2.154 | -1.780 | 3.070 |
| C17 | 0.072 | 0.300 | 0.691 |
| C18 | 1.067 | -1.801 | -0.238 |
| F19 | 1.088 | 2.993 | 1.230 |
| C20 | 0.148 | -1.098 | 0.668 |
| C21 | -0.649 | -1.837 | 1.543 |
| C22 | -1.535 | -1.200 | 2.401 |
| H23 | -0.079 | 0.042 | -1.880 |
| C24 | -0.209 | 3.135 | 0.958 |
| H25 | -0.579 | -2.917 | 1.540 |

SMILES: NC/C=C\c1cccc(OC(F)(F)F)c1

---

| atom | x (Å) | y (Å) | z (Å) |
| --- | --- | --- | --- |
| F1 | -3.319 | 2.061 | 0.793 |
| C2 | 0.595 | 0.129 | -0.745 |
| C3 | 2.903 | -2.205 | 0.840 |
| H4 | 2.440 | 1.176 | -0.111 |
| C5 | -1.259 | 0.240 | 0.894 |
| H6 | 1.839 | -1.153 | -2.052 |
| C7 | -3.391 | 0.854 | 0.231 |
| H8 | -0.122 | 0.205 | -1.548 |
| C9 | 0.029 | 0.103 | 0.610 |
| H10 | -1.669 | 0.212 | 1.891 |
| C11 | 1.821 | -0.720 | -1.062 |
| O12 | -2.185 | 0.388 | -0.136 |
| H13 | 0.700 | -0.051 | 1.444 |
| H14 | 2.077 | 1.324 | -1.896 |
| F15 | -3.998 | 0.054 | 1.111 |
| C16 | 2.412 | -1.532 | -0.033 |
| H17 | 3.341 | -2.803 | 1.599 |
| C18 | 1.932 | 0.779 | -0.977 |
| F19 | -4.142 | 0.935 | -0.849 |

SMILES: C#C[C@@H]1C[C@@H]1/C=C\OC(F)(F)F

---

| atom | x (Å) | y (Å) | z (Å) |
| --- | --- | --- | --- |
| C1 | -0.372 | -2.200 | 0.243 |
| C2 | 1.414 | 0.573 | 0.070 |
| Si3 | -0.873 | 1.580 | -1.048 |
| N4 | 0.057 | 0.703 | 0.158 |
| H5 | -0.976 | -3.053 | -0.051 |
| C6 | -0.622 | -0.067 | 1.190 |
| O7 | 2.140 | -0.059 | 0.800 |
| O8 | -1.272 | -1.196 | 0.680 |
| O9 | 1.876 | 1.277 | -0.995 |
| H10 | -2.255 | 1.510 | -0.549 |
| H11 | 0.215 | -1.863 | -0.614 |
| H12 | -0.425 | 2.977 | -1.128 |
| H13 | 0.311 | -2.486 | 1.045 |
| H14 | -0.770 | 0.944 | -2.370 |
| H15 | 2.831 | 1.154 | -1.003 |
| H16 | 0.123 | -0.341 | 1.939 |
| H17 | -1.401 | 0.546 | 1.634 |

SMILES: COCN([SiH3])C(=O)O